Reaction enthalpies from bond strengths, calculated (isolated molecules, 298.15 K, bond dissociation enthalpies in kJ/mol, ±1.9 kJ/mol)

CCCOCOC + Cl -> CCCOCCl + CO: ΔH 15 kJ/mol
  broken: C-O in CCCOCOC 371, Cl-H in Cl 431
  formed: C-Cl in CCCOCCl 349, O-H in CO 438